Calculated conformers (isolated molecules, atoms numbered as in the SMILES, hydrogens last, ±0.004 eV)

**CS(=O)(=O)CCCCBr**

conformer	shape	energy above the lowest (eV)
1	C1-S2-C5-C6 167°; S2-C5-C6-C7 62°; C5-C6-C7-C8 50°; C6-C7-C8-Br9 56°	0.000
2	C1-S2-C5-C6 -55°; S2-C5-C6-C7 -60°; C5-C6-C7-C8 -50°; C6-C7-C8-Br9 -57°	0.041
3	C1-S2-C5-C6 -65°; S2-C5-C6-C7 -174°; C5-C6-C7-C8 -179°; C6-C7-C8-Br9 66°	0.051
4	C1-S2-C5-C6 180°; S2-C5-C6-C7 180°; C5-C6-C7-C8 180°; C6-C7-C8-Br9 180°	0.065
5	C1-S2-C5-C6 52°; S2-C5-C6-C7 65°; C5-C6-C7-C8 -180°; C6-C7-C8-Br9 66°	0.069

**CS(=O)(=O)CCCCC(=O)OO**

conformer	shape	energy above the lowest (eV)
1	C1-S2-C5-C6 -168°; S2-C5-C6-C7 -60°; C5-C6-C7-C8 -51°; C6-C7-C8-C9 -54°; C7-C8-C9-O10 77°; hydrogen bond O12-H···O10 1.83 Å	0.000
2	C1-S2-C5-C6 -168°; S2-C5-C6-C7 -70°; C5-C6-C7-C8 -178°; C6-C7-C8-C9 66°; C7-C8-C9-O10 32°; hydrogen bond O12-H···O10 1.84 Å	0.036
3	C1-S2-C5-C6 -49°; S2-C5-C6-C7 -63°; C5-C6-C7-C8 178°; C6-C7-C8-C9 -67°; C7-C8-C9-O10 -19°; hydrogen bond O12-H···O10 1.85 Å	0.038
4	C1-S2-C5-C6 -178°; S2-C5-C6-C7 -176°; C5-C6-C7-C8 -177°; C6-C7-C8-C9 69°; C7-C8-C9-O10 32°; hydrogen bond O12-H···O10 1.85 Å	0.053
5	C1-S2-C5-C6 53°; S2-C5-C6-C7 56°; C5-C6-C7-C8 55°; C6-C7-C8-C9 172°; C7-C8-C9-O10 -8°; hydrogen bond O12-H···O10 1.84 Å	0.101

**CS(=O)(=O)CCCCC(F)(F)F**

conformer	shape	energy above the lowest (eV)
1	C1-S2-C5-C6 167°; S2-C5-C6-C7 59°; C5-C6-C7-C8 52°; C6-C7-C8-C9 61°; C7-C8-C9-F10 51°	0.000
2	C1-S2-C5-C6 180°; S2-C5-C6-C7 -180°; C5-C6-C7-C8 180°; C6-C7-C8-C9 -180°; C7-C8-C9-F10 -180°	0.010
3	C1-S2-C5-C6 -68°; S2-C5-C6-C7 -175°; C5-C6-C7-C8 180°; C6-C7-C8-C9 178°; C7-C8-C9-F10 180°	0.031
4	C1-S2-C5-C6 166°; S2-C5-C6-C7 60°; C5-C6-C7-C8 55°; C6-C7-C8-C9 168°; C7-C8-C9-F10 -62°	0.035
5	C1-S2-C5-C6 -172°; S2-C5-C6-C7 -72°; C5-C6-C7-C8 -174°; C6-C7-C8-C9 178°; C7-C8-C9-F10 -59°	0.042

**CS(=O)(=O)CCCCC(N)=O**

conformer	shape	energy above the lowest (eV)
1	C1-S2-C5-C6 -156°; S2-C5-C6-C7 103°; C5-C6-C7-C8 -73°; C6-C7-C8-C9 80°; C7-C8-C9-N10 -173°	0.000
2	C1-S2-C5-C6 46°; S2-C5-C6-C7 62°; C5-C6-C7-C8 -176°; C6-C7-C8-C9 70°; C7-C8-C9-N10 -173°	0.016
3	C1-S2-C5-C6 73°; S2-C5-C6-C7 -175°; C5-C6-C7-C8 59°; C6-C7-C8-C9 49°; C7-C8-C9-N10 88°	0.023
4	C1-S2-C5-C6 171°; S2-C5-C6-C7 -87°; C5-C6-C7-C8 166°; C6-C7-C8-C9 -64°; C7-C8-C9-N10 -28°; hydrogen bond N10-H···O4 2.15 Å	0.024
5	C1-S2-C5-C6 -66°; S2-C5-C6-C7 -176°; C5-C6-C7-C8 -177°; C6-C7-C8-C9 68°; C7-C8-C9-N10 -162°	0.031

**CS(=O)(=O)CCCCOS(C)(=O)=O**

conformer	shape	energy above the lowest (eV)
1	C1-S2-C5-C6 -172°; S2-C5-C6-C7 -62°; C5-C6-C7-C8 -51°; C6-C7-C8-O9 -58°; C7-C8-O9-S10 147°	0.000
2	C1-S2-C5-C6 69°; S2-C5-C6-C7 -180°; C5-C6-C7-C8 68°; C6-C7-C8-O9 63°; C7-C8-O9-S10 -113°	0.002
3	C1-S2-C5-C6 -169°; S2-C5-C6-C7 -62°; C5-C6-C7-C8 -49°; C6-C7-C8-O9 -48°; C7-C8-O9-S10 -70°	0.039
4	C1-S2-C5-C6 53°; S2-C5-C6-C7 61°; C5-C6-C7-C8 170°; C6-C7-C8-O9 53°; C7-C8-O9-S10 69°	0.045
5	C1-S2-C5-C6 -68°; S2-C5-C6-C7 -178°; C5-C6-C7-C8 -82°; C6-C7-C8-O9 69°; C7-C8-O9-S10 -129°	0.056

**CS(=O)(=O)OCCCCN**

conformer	shape	energy above the lowest (eV)
1	C1-S2-O5-C6 175°; S2-O5-C6-C7 131°; O5-C6-C7-C8 -65°; C6-C7-C8-C9 -81°; C7-C8-C9-N10 60°	0.000
2	C1-S2-O5-C6 -172°; S2-O5-C6-C7 91°; O5-C6-C7-C8 65°; C6-C7-C8-C9 -64°; C7-C8-C9-N10 -55°	0.032
3	C1-S2-O5-C6 -153°; S2-O5-C6-C7 -70°; O5-C6-C7-C8 -55°; C6-C7-C8-C9 -174°; C7-C8-C9-N10 65°	0.035
4	C1-S2-O5-C6 166°; S2-O5-C6-C7 -155°; O5-C6-C7-C8 80°; C6-C7-C8-C9 -54°; C7-C8-C9-N10 -58°	0.041
5	C1-S2-O5-C6 177°; S2-O5-C6-C7 175°; O5-C6-C7-C8 -65°; C6-C7-C8-C9 179°; C7-C8-C9-N10 -64°	0.053